**Computed bond dissociation enthalpy by substituent (gas phase, 298.15 K, ±0.6 kcal/mol)**

| substituent | molecule | product | bond dissociation enthalpy (kcal/mol) |
| --- | --- | --- | --- |
| trifluoromethyl | CC(C)(C)CC(=O)c1cccc(C(F)(F)F)c1 | CC(C)(C)CC(=O)c1cc[c]c(C(F)(F)F)c1 + [H] | 114.3 |
| isopropyl | CC(C)c1cccc(C(=O)CC(C)(C)C)c1 | CC(C)c1[c]ccc(C(=O)CC(C)(C)C)c1 + [H] | 112.1 |
| aminomethyl | CC(C)(C)CC(=O)c1cccc(CN)c1 | CC(C)(C)CC(=O)c1cc[c]c(CN)c1 + [H] | 112.6 |
| tert-butyl | CC(C)(C)CC(=O)c1cccc(C(C)(C)C)c1 | CC(C)(C)CC(=O)c1cc[c]c(C(C)(C)C)c1 + [H] | 111.4 |
| amino | CC(C)(C)CC(=O)c1cccc(N)c1 | CC(C)(C)CC(=O)c1cc[c]c(N)c1 + [H] | 113.3 |

| substituent | molecule | product | bond dissociation enthalpy (kcal/mol) |
| --- | --- | --- | --- |
| methoxycarbonyl | COC(=O)c1ccc(C(F)(F)F)[nH]1 | COC(=O)c1c[c]c(C(F)(F)F)[nH]1 + [H] | 120.4 |
| formyl | O=Cc1ccc(C(F)(F)F)[nH]1 | O=Cc1c[c]c(C(F)(F)F)[nH]1 + [H] | 120.6 |
| tert-butyl | CC(C)(C)c1ccc(C(F)(F)F)[nH]1 | CC(C)(C)c1c[c]c(C(F)(F)F)[nH]1 + [H] | 120.1 |
| H | FC(F)(F)c1ccc[nH]1 | FC(F)(F)c1[c]cc[nH]1 + [H] | 120.3 |
| chloro | FC(F)(F)c1ccc(Cl)[nH]1 | FC(F)(F)c1[c]cc(Cl)[nH]1 + [H] | 120.5 |

| substituent | molecule | product | bond dissociation enthalpy (kcal/mol) |
| --- | --- | --- | --- |
| benzyl | NC(Cc1ccccc1)C[N+](=O)[O-] | N[CH]Cc1ccccc1 + [CH2][N+](=O)[O-] | 84.3 |
| 2-hydroxyethyl | NC(CCO)C[N+](=O)[O-] | N[CH]CCO + [CH2][N+](=O)[O-] | 83.5 |
| H | NCC[N+](=O)[O-] | [CH2]N + [CH2][N+](=O)[O-] | 83.9 |
| 4-methylphenyl | Cc1ccc(C(N)C[N+](=O)[O-])cc1 | Cc1ccc([CH]N)cc1 + [CH2][N+](=O)[O-] | 72.9 |
| isopropyl | CC(C)C(N)C[N+](=O)[O-] | CC(C)[CH]N + [CH2][N+](=O)[O-] | 83.9 |